Conformers (computed, gas phase, atoms numbered as in the SMILES, hydrogens last, machine-learned potential, ±0.4 kJ/mol)

C=C(C)[C@@H](O)/C=C\c1ccc(C#N)cc1:

conformer: shape, relative energy (kJ/mol)
1: C1-C2-C4-O5 -134°; C2-C4-O5-H22 -173°; C2-C4-C6-C7 107°; C6-C7-C8-C9 -37°, 0.0
2: C1-C2-C4-O5 109°; C2-C4-O5-H22 -56°; C2-C4-C6-C7 104°; C6-C7-C8-C9 142°, 0.1
3: C1-C2-C4-O5 -15°; C2-C4-O5-H22 -47°; C2-C4-C6-C7 137°; C6-C7-C8-C9 39°, 0.3
4: C1-C2-C4-O5 -3°; C2-C4-O5-H22 73°; C2-C4-C6-C7 142°; C6-C7-C8-C9 37°, 1.5
5: C1-C2-C4-O5 113°; C2-C4-O5-H22 -56°; C2-C4-C6-C7 60°; C6-C7-C8-C9 58°, 7.1

C=C(C)/C=C/[C@@H](O)C#N:

1: C1-C2-C4-C5 180°; C4-C5-C6-O7 -121°; C5-C6-O7-H18 56°, 0.0
2: C1-C2-C4-C5 180°; C4-C5-C6-O7 9°; C5-C6-O7-H18 62°, 4.8
3: C1-C2-C4-C5 -179°; C4-C5-C6-O7 123°; C5-C6-O7-H18 173°, 5.6
4: C1-C2-C4-C5 -180°; C4-C5-C6-O7 114°; C5-C6-O7-H18 61°, 6.1
5: C1-C2-C4-C5 180°; C4-C5-C6-O7 0°; C5-C6-O7-H18 179°, 6.6

C=C(C)/C=C\[C@@H](O)C#N:

1: C1-C2-C4-C5 46°; C4-C5-C6-O7 139°; C5-C6-O7-H18 178°, 0.0
2: C1-C2-C4-C5 -47°; C4-C5-C6-O7 100°; C5-C6-O7-H18 172°, 2.2
3: C1-C2-C4-C5 46°; C4-C5-C6-O7 135°; C5-C6-O7-H18 -58°, 2.6
4: C1-C2-C4-C5 -176°; C4-C5-C6-O7 78°; C5-C6-O7-H18 48°, 3.4
5: C1-C2-C4-C5 178°; C4-C5-C6-O7 153°; C5-C6-O7-H18 179°, 4.6

C=C(C)/C=C/[C@@H](O)C(=C)C:

1: C1-C2-C4-C5 -180°; C4-C5-C6-O7 -3°; C5-C6-O7-H19 -180°; C5-C6-C8-C9 117°, 0.0
2: C1-C2-C4-C5 -178°; C4-C5-C6-O7 122°; C5-C6-O7-H19 -50°; C5-C6-C8-C9 110°, 2.3
3: C1-C2-C4-C5 -180°; C4-C5-C6-O7 1°; C5-C6-O7-H19 72°; C5-C6-C8-C9 -19°, 3.2
4: C1-C2-C4-C5 -180°; C4-C5-C6-O7 114°; C5-C6-O7-H19 56°; C5-C6-C8-C9 -121°, 5.2
5: C1-C2-C4-C5 -180°; C4-C5-C6-O7 -138°; C5-C6-O7-H19 51°; C5-C6-C8-C9 104°, 5.6

C=C(C)/C=C/[C@@H](O)C(F)(F)F:

1: C1-C2-C4-C5 180°; C4-C5-C6-O7 9°; C5-C6-O7-H20 58°; C5-C6-C8-F9 -67°, 0.0
2: C1-C2-C4-C5 179°; C4-C5-C6-O7 127°; C5-C6-O7-H20 178°; C5-C6-C8-F9 -174°, 0.3
3: C1-C2-C4-C5 180°; C4-C5-C6-O7 -118°; C5-C6-O7-H20 52°; C5-C6-C8-F9 176°, 6.2
4: C1-C2-C4-C5 -180°; C4-C5-C6-O7 -10°; C5-C6-O7-H20 -61°; C5-C6-C8-F9 175°, 6.4
5: C1-C2-C4-C5 38°; C4-C5-C6-O7 10°; C5-C6-O7-H20 57°; C5-C6-C8-F9 174°, 12.3

C=C(C)/C=C\[C@@H](O)C(F)(F)F:

1: C1-C2-C4-C5 51°; C4-C5-C6-O7 126°; C5-C6-O7-H20 -180°; C5-C6-C8-F9 -175°, 0.0
2: C1-C2-C4-C5 52°; C4-C5-C6-O7 121°; C5-C6-O7-H20 54°; C5-C6-C8-F9 -62°, 1.6
3: C1-C2-C4-C5 177°; C4-C5-C6-O7 139°; C5-C6-O7-H20 180°; C5-C6-C8-F9 -174°, 2.0
4: C1-C2-C4-C5 -66°; C4-C5-C6-O7 -16°; C5-C6-O7-H20 45°; C5-C6-C8-F9 173°, 3.0
5: C1-C2-C4-C5 179°; C4-C5-C6-O7 132°; C5-C6-O7-H20 51°; C5-C6-C8-F9 180°, 3.7